## Proton affinities (computed, gas phase, 298.15 K, from a machine-learned potential, ±0.5 kcal/mol)

### C=Cc1cocc1OC

{"ion_formed": "C=Cc1cocc1[OH+]C", "atom": "O", "proton_affinity_kcal_per_mol": 183.5}

### C=Cc1cocc1S

{"ion_formed": "C=Cc1cocc1[SH2+]", "atom": "S", "proton_affinity_kcal_per_mol": 186.7}